## Calculated bond lengths and angles (gas phase, atoms numbered as in the SMILES, hydrogens last)

### CC(C)(C)c1cccc(CCC(N)=O)c1

bond	length (Å)
C1-C2	1.526
C2-C3	1.534
C2-C4	1.533
C2-C5	1.525
C5:C6	1.394
C6:C7	1.394
C7:C8	1.387
C8:C9	1.396
C9-C10	1.505
C10-C11	1.533
C11-C12	1.515
C12-N13	1.361
C12=O14	1.217
C9:C15	1.392
C15:C5	1.399

angle	value (degrees)
C1-C2-C3	108.3
C1-C2-C4	108.4
C1-C2-C5	112.2
C3-C2-C4	109.3
C3-C2-C5	109.2
C4-C2-C5	109.4
C2-C5-C6	123.0
C2-C5-C15	119.1
C6-C5-C15	117.8
C5-C6-C7	120.7
C6-C7-C8	120.5
C7-C8-C9	120.0
C8-C9-C10	120.9
C8-C9-C15	118.8

### CC(C)(C)c1cccc(CCCO)c1

bond	length (Å)
C1-C2	1.533
C2-C3	1.533
C2-C4	1.527
C2-C5	1.526
C5:C6	1.399
C6:C7	1.388
C7:C8	1.391
C8:C9	1.391
C9-C10	1.505
C10-C11	1.532
C11-C12	1.512
C12-O13	1.425
C9:C14	1.397
C14:C5	1.394

angle	value (degrees)
C1-C2-C3	109.3
C1-C2-C4	108.3
C1-C2-C5	109.3
C3-C2-C4	108.2
C3-C2-C5	109.4
C4-C2-C5	112.3
C2-C5-C6	119.6
C2-C5-C14	122.6
C6-C5-C14	117.8
C5-C6-C7	121.0
C6-C7-C8	120.3
C7-C8-C9	120.1
C8-C9-C10	120.8
C8-C9-C14	118.9

### CC(C)(C)c1cccc(CCCl)c1

bond	length (Å)
C1-C2	1.533
C2-C3	1.526
C2-C4	1.533
C2-C5	1.525
C5:C6	1.394
C6:C7	1.393
C7:C8	1.386
C8:C9	1.395
C9-C10	1.505
C10-C11	1.519
C11-Cl12	1.788
C9:C13	1.391
C13:C5	1.399

angle	value (degrees)
C1-C2-C3	108.2
C1-C2-C4	109.3
C1-C2-C5	109.5
C3-C2-C4	108.3
C3-C2-C5	112.2
C4-C2-C5	109.3
C2-C5-C6	122.8
C2-C5-C13	119.5
C6-C5-C13	117.7
C5-C6-C7	120.9
C6-C7-C8	120.5
C7-C8-C9	119.9
C8-C9-C10	120.6
C8-C9-C13	118.9

### CC(C)(C)c1cccc(CCN)c1

bond	length (Å)
C1-C2	1.533
C2-C3	1.526
C2-C4	1.533
C2-C5	1.525
C5:C6	1.393
C6:C7	1.394
C7:C8	1.386
C8:C9	1.397
C9-C10	1.505
C10-C11	1.526
C11-N12	1.461
C9:C13	1.391
C13:C5	1.401

angle	value (degrees)
C1-C2-C3	108.4
C1-C2-C4	109.2
C1-C2-C5	109.4
C3-C2-C4	108.2
C3-C2-C5	112.2
C4-C2-C5	109.4
C2-C5-C6	122.8
C2-C5-C13	119.4
C6-C5-C13	117.8
C5-C6-C7	120.7
C6-C7-C8	120.5
C7-C8-C9	120.1
C8-C9-C10	120.5
C8-C9-C13	118.7

### CC(C)(C)c1cccc(CCS)c1

bond	length (Å)
C1-C2	1.526
C2-C3	1.533
C2-C4	1.533
C2-C5	1.525
C5:C6	1.393
C6:C7	1.394
C7:C8	1.385
C8:C9	1.397
C9-C10	1.504
C10-C11	1.528
C11-S12	1.813
C9:C13	1.390
C13:C5	1.401

angle	value (degrees)
C1-C2-C3	108.2
C1-C2-C4	108.4
C1-C2-C5	112.2
C3-C2-C4	109.4
C3-C2-C5	109.3
C4-C2-C5	109.2
C2-C5-C6	122.9
C2-C5-C13	119.3
C6-C5-C13	117.8
C5-C6-C7	120.8
C6-C7-C8	120.5
C7-C8-C9	120.0
C8-C9-C10	120.2
C8-C9-C13	118.8

### CC(C)(C)c1cccc(CCc2ccccc2)c1

bond	length (Å)
C1-C2	1.527
C2-C3	1.533
C2-C4	1.532
C2-C5	1.525
C5:C6	1.394
C6:C7	1.394
C7:C8	1.386
C8:C9	1.396
C9-C10	1.503
C10-C11	1.540
C11-C12	1.504
C12:C13	1.396
C13:C14	1.390
C14:C15	1.392
C15:C16	1.390
C16:C17	1.391
C9:C18	1.391
C18:C5	1.399
C17:C12	1.394

angle	value (degrees)
C1-C2-C3	108.4
C1-C2-C4	108.3
C1-C2-C5	112.2
C3-C2-C4	109.3
C3-C2-C5	109.1
C4-C2-C5	109.6
C2-C5-C6	122.9
C2-C5-C18	119.3
C6-C5-C18	117.8
C5-C6-C7	120.8
C6-C7-C8	120.4
C7-C8-C9	120.0
C8-C9-C10	120.5
C8-C9-C18	118.7